**Calculated electron affinities of radicals (gas phase, 298.15 K, ±0.4 kcal/mol)**

radical          anion             electron affinity (kcal/mol)
C=C[C](O)C(=O)O  C=C[C-](O)C(=O)O  37.2
C=CC(O)C([O])=O  C=CC(O)C(=O)[O-]  95.1